# Calculated geometry (gas phase, Å, at the energy minimum)

26
C7H15NO3
H -1.0542 -0.5240 -0.9438
H -2.2896 0.2807 0.0283
H 1.1900 -0.5356 -1.2954
N -0.7263 1.2067 1.9069
H 1.3924 1.1714 0.4376
C -1.2429 0.3156 -0.2760
O 1.2248 -2.1223 0.0314
C -0.4009 0.1324 0.9992
H 1.1752 -2.8355 -1.9126
H -1.6876 1.0892 2.2077
O 0.0270 1.6783 -1.7515
H -2.8675 2.4984 -1.1304
H -1.5093 3.6304 -1.3525
H 1.3269 -4.0386 -0.6099
H 2.7228 -3.0354 -1.0619
H -1.9112 2.9872 0.2653
C 1.6018 -0.7963 -0.3168
H 1.5969 -0.0547 1.6920
C 1.6361 -3.0534 -0.9455
C 1.1061 0.1655 0.7413
H -0.2728 -1.7984 1.1478
C -1.8626 2.7655 -0.8001
H 2.6931 -0.7369 -0.3860
C -0.9363 1.6022 -1.0157
H -0.1596 1.1120 2.7417
O -0.7722 -1.1042 1.5988

Structure: COCC[C@](N)(O)CC(C)=O

34
C15H18O
H -1.7823 2.2751 1.0303
C -0.3941 -1.3627 -2.0646
C -0.4084 0.3702 -0.4048
H -0.0507 -1.7506 -3.0148
H -3.3154 1.4120 0.8995
C -1.7154 0.2162 1.7515
C 4.5704 0.8567 -2.0593
H -2.9484 -0.2595 3.4464
H 5.1452 -0.4536 -0.4283
H 0.0432 -0.4920 2.8109
C -1.2598 -2.1054 -1.2747
H -3.5811 -0.8934 1.9283
H 2.4356 -0.9235 -0.3300
H -2.2018 -1.6769 2.7128
C 2.9690 -0.2745 -1.0015
H -1.5995 -3.0753 -1.6106
H 0.2177 1.1408 2.1673
H 5.4397 1.3329 -2.4720
H 0.7744 1.7555 -2.3841
H -2.7463 1.9754 2.4769
C -0.4817 0.4467 2.6317
H -2.3684 -2.2126 0.5450
C 1.0142 0.6918 -2.4476
O 3.3814 1.1830 -2.6393
H -0.0585 1.3425 -0.0790
C -1.6959 -1.6114 -0.0479
C -2.4314 1.5517 1.5220
H 0.9409 0.4139 -3.5009
C 4.3814 -0.0283 -1.0538
C -1.2759 -0.3632 0.4109
C -2.6680 -0.7155 2.4967
H -0.7819 0.8621 3.5947
C 2.4141 0.4831 -1.9805
C 0.0377 -0.1111 -1.6310

Structure: CC(C)(C)c1cccc(Cc2ccco2)c1

13
C2H2F3N3O3
O 1.5971 1.1766 0.0672
F -0.5290 -1.2203 2.6178
O -1.6442 -0.7791 -1.3909
F 1.5517 -0.8526 2.1941
C 0.6414 0.4972 -0.1939
N 0.1905 0.4893 -1.5339
O -1.1759 0.2848 -3.2260
N -0.0443 -0.2939 0.6708
H 0.6405 1.1434 -2.1553
C 0.3229 -0.3828 2.0323
N -0.9607 -0.0365 -2.0784
H -0.8445 -0.8128 0.3424
F 0.2545 0.7866 2.6538

Structure: O=C(N[N+](=O)[O-])NC(F)(F)F

29
C10H15NO2S
H -2.6172 1.0400 -2.0667
O 2.2548 2.8413 2.4939
H 2.6390 2.2149 -0.2077
C -0.6824 0.2513 2.1000
C -0.8732 -0.0440 0.6367
C -0.2077 -1.2490 -1.3676
H 0.7647 -2.0996 -3.0692
C 0.6015 -2.3425 -2.0192
C -0.0951 -1.0089 0.0026
H 0.0630 1.7948 3.4373
C -1.9096 0.4645 -1.4862
H -0.5549 2.4321 1.9120
H -0.1375 -3.9410 -0.9885
H -2.4090 1.4347 0.3605
H -1.6499 0.2588 2.6052
H 1.0833 3.0647 -0.0126
H -0.9336 -3.6416 -2.3648
H 0.6352 -1.5586 0.5850
O 2.2754 0.4140 1.9531
C -1.1169 -0.4958 -2.1077
H 1.5819 -2.4045 -1.5470
C -0.0181 1.5994 2.3674
C 1.6007 2.1164 0.1023
H 1.1066 1.3203 -0.4469
H -1.2037 -0.6601 -3.1744
N -0.0077 -3.6725 -1.9560
C -1.7912 0.6859 -0.1201
H -0.0762 -0.5284 2.5578
S 1.6778 1.7132 1.8209

Structure: CS(=O)(=O)CCc1cccc(CN)c1

20
C8H8Cl2O2
C -0.3060 1.4823 1.9491
H -0.5086 2.4559 2.3696
H 0.8021 0.9910 -2.9283
C 0.2271 -1.0396 0.9034
C -0.2751 0.3664 2.7746
H -0.0864 2.1872 -0.0645
H 0.4452 -2.0159 0.4942
H 2.1836 -0.8523 -1.3688
H 0.0123 -1.7511 2.9251
C 0.1996 0.0681 0.0584
H -1.7032 0.1114 -1.7732
Cl -0.5724 0.5537 4.4689
C 0.4063 -0.1279 -1.4311
C -0.0093 -0.8971 2.2649
C -0.9159 -0.5853 -2.0414
O 0.8271 1.0898 -1.9692
C -0.0713 1.3276 0.5882
H -1.1576 -1.5860 -1.6981
Cl -0.8290 -0.6285 -3.8213
O 1.3315 -1.1501 -1.7006

Structure: OC(O)(CCl)c1ccc(Cl)cc1

38
C17H15N5O
C 0.1962 2.3038 2.4397
C 3.4312 0.1557 -2.6220
N -3.1475 1.3453 0.9177
H -3.5783 -4.3552 0.1054
H 3.0747 -1.4652 -1.2537
H 3.9438 -0.5156 -3.3101
N 2.0240 0.8199 1.9036
C 1.5690 1.2114 -0.7308
C -3.1229 -3.4336 0.4382
H 1.9643 0.7220 -4.1142
H 3.9791 1.1017 -2.6288
H 4.4502 -0.4815 -0.8018
H 0.2345 1.7403 3.3709
H -0.2899 -2.3295 2.0023
H 1.4341 -0.5325 -3.0079
H 1.7537 2.4450 -2.4253
C -1.2532 -2.3224 1.5124
C 2.5742 0.3429 -0.2738
H -1.3747 -4.4264 1.2258
C 3.4449 -0.4370 -1.2178
C -1.8976 -1.0807 1.3135
C -1.2436 2.4474 1.9854
N 0.8093 1.8555 0.1417
C -3.7638 -2.2372 0.2393
C -3.1551 -1.0405 0.6770
O -1.8340 3.4972 2.0380
H 0.2656 1.5295 -2.3635
C 1.9964 0.4029 -3.0731
C 1.0618 1.6107 1.4330
H 0.5662 3.3115 2.6245
C -1.8620 -3.4730 1.0788
C -3.7296 0.2440 0.5155
H -4.6987 0.3431 0.0367
N 2.7926 0.1810 1.0277
C 1.3394 1.4599 -2.1930
C -1.9333 1.1887 1.5098
N -1.2929 0.0658 1.7283
H -4.7281 -2.1951 -0.2495

Structure: O=C(Cc1nnc2c(n1)CCCC2)c1ncc2ccccc2n1